Heats of reaction, calculated (gas phase, 298.15 K, machine-learned potential, ±4 kJ/mol):

| reaction | type | ΔH (kJ/mol) |
| --- | --- | --- |
| C#Cc1cccc2ccc(N)cc12 + chlorine (ClCl) = C#Cc1c(Cl)ccc2ccc(N)cc12 + hydrogen chloride (Cl) | chlorination of the aromatic ring | -120 |
| C#Cc1cccc2ccc(N)cc12 + hydrogen ([H][H]) = C=Cc1cccc2ccc(N)cc12 | hydrogenation of the C#C bond to C=C | -161 |
| C#Cc1cccc2ccc(N)cc12 + nitric acid (O[N+](=O)[O-]) = C#Cc1cccc2c([N+](=O)[O-])cc(N)cc12 + water (O) | nitration of the aromatic ring with nitric acid | -111 |
| C#Cc1cccc2ccc(N)cc12 + nitric acid (O[N+](=O)[O-]) = C#Cc1cccc2cc([N+](=O)[O-])c(N)cc12 + water (O) | nitration of the aromatic ring with nitric acid | -126 |
| C#Cc1cccc2ccc(NC(C)=O)cc12 + hydrogen ([H][H]) = C=Cc1cccc2ccc(NC(C)=O)cc12 | hydrogenation of the C#C bond to C=C | -164 |
| C#Cc1cccc2ccc(NC(C)=O)cc12 + methane (C) = acetylene (C#C) + CC(=O)Nc1ccc2cccc(C)c2c1 | exchange of groups with methane | 34 |
| C#Cc1cccc2ccc(NC(C)=O)cc12 + water (O) = C#Cc1cccc2ccc(N)cc12 + acetic acid (CC(=O)O) | hydrolysis of the C(=O)-N bond | 4 |
| C#Cc1cccc2ccc(NC(C)=O)cc12 + nitric acid (O[N+](=O)[O-]) = C#Cc1cccc2c([N+](=O)[O-])cc(NC(C)=O)cc12 + water (O) | nitration of the aromatic ring with nitric acid | -109 |
| C#Cc1cccc2ccc(O)cc12 + chlorine (ClCl) = C#Cc1cccc2ccc(O)c(Cl)c12 + hydrogen chloride (Cl) | chlorination of the aromatic ring | -103 |
| C#Cc1cccc2ccc(O)cc12 + nitric acid (O[N+](=O)[O-]) = C#Cc1cc([N+](=O)[O-])cc2ccc(O)cc12 + water (O) | nitration of the aromatic ring with nitric acid | -127 |
| C#Cc1cccc2ccc(O)cc12 + methane (C) = acetylene (C#C) + Cc1cccc2ccc(O)cc12 | exchange of groups with methane | 37 |
| C#Cc1cccc2ccc(O)cc12 + chlorine (ClCl) = C#Cc1cccc2cc(Cl)c(O)cc12 + hydrogen chloride (Cl) | chlorination of the aromatic ring | -124 |
| C#Cc1cccc2ccc(OC)cc12 + nitric acid (O[N+](=O)[O-]) = C#Cc1cc([N+](=O)[O-])cc2ccc(OC)cc12 + water (O) | nitration of the aromatic ring with nitric acid | -128 |
| C#Cc1cccc2ccc(OC)cc12 + chlorine (ClCl) = C#Cc1cccc2ccc(OC)c(Cl)c12 + hydrogen chloride (Cl) | chlorination of the aromatic ring | -78 |
| C#Cc1cccc2ccc(OC)cc12 + hydrogen ([H][H]) = C=Cc1cccc2ccc(OC)cc12 | hydrogenation of the C#C bond to C=C | -161 |
| C#Cc1cccc2ccc(OC)cc12 + chlorine (ClCl) = C#Cc1cccc2ccc(OCCl)cc12 + hydrogen chloride (Cl) | chlorination of a saturated carbon | -124 |
| C#Cc1cccc2ccc(S(C)(=O)=O)cc12 + nitric acid (O[N+](=O)[O-]) = C#Cc1cccc2ccc(S(C)(=O)=O)c([N+](=O)[O-])c12 + water (O) | nitration of the aromatic ring with nitric acid | -70 |
| C#Cc1cccc2ccc(S(C)(=O)=O)cc12 + methane (C) = acetylene (C#C) + Cc1cccc2ccc(S(C)(=O)=O)cc12 | exchange of groups with methane | 32 |
| C#Cc1cccc2ccc(S(C)(=O)=O)cc12 + chlorine (ClCl) = C#Cc1ccc(Cl)c2ccc(S(C)(=O)=O)cc12 + hydrogen chloride (Cl) | chlorination of the aromatic ring | -119 |
| C#Cc1cccc2ccc(S(C)(=O)=O)cc12 + nitric acid (O[N+](=O)[O-]) = C#Cc1cccc2c([N+](=O)[O-])cc(S(C)(=O)=O)cc12 + water (O) | nitration of the aromatic ring with nitric acid | -103 |
| C#Cc1cccc2ccc(S)cc12 + methane (C) = acetylene (C#C) + Cc1cccc2ccc(S)cc12 | exchange of groups with methane | 35 |
| C#Cc1cccc2ccc(S)cc12 + chlorine (ClCl) = C#Cc1cccc2c(Cl)cc(S)cc12 + hydrogen chloride (Cl) | chlorination of the aromatic ring | -120 |
| C#Cc1cccc2ccc(S)cc12 + chlorine (ClCl) = C#Cc1ccc(Cl)c2ccc(S)cc12 + hydrogen chloride (Cl) | chlorination of the aromatic ring | -122 |
| C#Cc1cccc2ccc(S)cc12 + hydrogen ([H][H]) = C=Cc1cccc2ccc(S)cc12 | hydrogenation of the C#C bond to C=C | -163 |
| C#Cc1cccc2ccc(SC)cc12 + chlorine (ClCl) = C#Cc1cccc2ccc(SC)c(Cl)c12 + hydrogen chloride (Cl) | chlorination of the aromatic ring | -80 |
| C#Cc1cccc2ccc(SC)cc12 + chlorine (ClCl) = C#Cc1ccc(Cl)c2ccc(SC)cc12 + hydrogen chloride (Cl) | chlorination of the aromatic ring | -122 |
| C#Cc1cccc2ccc(SC)cc12 + nitric acid (O[N+](=O)[O-]) = C#Cc1cccc2c([N+](=O)[O-])cc(SC)cc12 + water (O) | nitration of the aromatic ring with nitric acid | -109 |
| C#Cc1cccc2ccc(SC)cc12 + hydrogen peroxide (OO) = C#Cc1cccc2ccc(S(C)=O)cc12 + water (O) | oxidation of the sulfur atom with hydrogen peroxide | -207 |
| C#Cc1cccc2ccc([N+](=O)[O-])cc12 + nitric acid (O[N+](=O)[O-]) = C#Cc1cccc2c([N+](=O)[O-])cc([N+](=O)[O-])cc12 + water (O) | nitration of the aromatic ring with nitric acid | -100 |
| C#Cc1cccc2ccc([N+](=O)[O-])cc12 + nitric acid (O[N+](=O)[O-]) = C#Cc1cc([N+](=O)[O-])cc2ccc([N+](=O)[O-])cc12 + water (O) | nitration of the aromatic ring with nitric acid | -118 |
| C#Cc1cccc2ccc([N+](=O)[O-])cc12 + hydrogen ([H][H]) = C=Cc1cccc2ccc([N+](=O)[O-])cc12 | hydrogenation of the C#C bond to C=C | -165 |
| C#Cc1cccc2ccc([N+](=O)[O-])cc12 + chlorine (ClCl) = C#Cc1cccc2cc(Cl)c([N+](=O)[O-])cc12 + hydrogen chloride (Cl) | chlorination of the aromatic ring | -92 |